# Calculated conformers of CN(C)C(=O)COC(=O)c1nn[nH]n1 (gas phase, atoms numbered as in the SMILES, hydrogens last, ±0.1 kcal/mol)

conformer	shape	ΔE (kcal/mol)
1	C1-N2-C4-O5 171°; N2-C4-C6-O7 -180°; C4-C6-O7-C8 -74°; C6-O7-C8-O9 -8°; O7-C8-C10-N11 4°	0.00
2	C1-N2-C4-O5 -180°; N2-C4-C6-O7 -179°; C4-C6-O7-C8 -74°; C6-O7-C8-O9 -9°; O7-C8-C10-N11 178°	0.20
3	C1-N2-C4-O5 178°; N2-C4-C6-O7 -56°; C4-C6-O7-C8 179°; C6-O7-C8-O9 2°; O7-C8-C10-N11 15°	0.68
4	C1-N2-C4-O5 178°; N2-C4-C6-O7 -57°; C4-C6-O7-C8 178°; C6-O7-C8-O9 0°; O7-C8-C10-N11 10°	0.70
5	C1-N2-C4-O5 -8°; N2-C4-C6-O7 -60°; C4-C6-O7-C8 174°; C6-O7-C8-O9 0°; O7-C8-C10-N11 -172°	1.24